A distorted molecule: computed positions (Å), relaxed positions (Å), forces (eV/Å, ±0.009) and work on the way back, half of force times distance (eV); atoms in the order of the SMILES, hydrogens last

# C#CCC(=O)CCC(=O)c1ccc([N+](=O)[O-])cc1

29
positions, relaxed positions, forces, work
C -0.69 2.63 -5.45 -0.68 2.64 -5.39 0.27 1.39 -0.66 -0.01
C -0.84 1.64 -4.82 -0.85 1.59 -4.81 -0.75 -2.88 1.43 0.08
C -1.05 0.35 -4.15 -1.02 0.34 -4.10 0.68 -1.00 1.62 0.06
C -0.05 0.12 -2.94 -0.02 0.14 -2.97 0.98 -1.76 -1.02 0.01
O 0.52 -0.97 -2.75 0.50 -0.94 -2.79 -1.43 2.04 -0.49 0.05
C 0.22 1.32 -2.11 0.29 1.33 -2.10 6.93 -3.05 1.32 0.23
C 0.78 0.96 -0.68 0.75 0.89 -0.72 -1.56 -3.48 -1.83 0.18
C -0.41 0.21 0.08 -0.36 0.19 0.02 1.91 0.15 -0.03 0.05
O -1.49 0.06 -0.43 -1.47 0.08 -0.47 -0.78 0.30 -0.82 0.01
C -0.16 -0.39 1.40 -0.09 -0.37 1.38 2.78 0.58 1.40 0.09
C 1.15 -0.33 2.02 1.17 -0.27 1.98 0.03 2.23 -4.04 0.15
C 1.38 -0.80 3.25 1.39 -0.80 3.24 1.79 -0.05 1.07 0.00
C 0.31 -1.39 3.85 0.34 -1.42 3.89 0.75 -1.44 2.90 0.09
N 0.56 -2.05 5.24 0.57 -1.98 5.23 2.07 2.29 -0.77 0.09
O -0.41 -2.53 5.75 -0.38 -2.52 5.78 -0.11 -0.72 0.69 0.01
O 1.71 -1.89 5.74 1.69 -1.88 5.70 -2.60 -0.74 -1.05 0.04
C -0.94 -1.49 3.32 -0.92 -1.54 3.32 0.46 -1.41 2.63 0.04
C -1.18 -0.99 2.13 -1.12 -1.01 2.06 2.03 1.76 -3.10 0.15
H -0.54 3.53 -5.92 -0.54 3.55 -5.92 0.16 1.05 -0.65 0.01
H -2.02 0.25 -3.62 -2.01 0.32 -3.62 0.37 0.34 -0.74 0.01
H -0.91 -0.52 -4.82 -0.96 -0.52 -4.77 -0.19 0.48 0.13 0.01
H 1.11 1.86 -2.55 1.07 1.91 -2.60 -1.05 -0.43 -0.20 0.02
H -0.53 1.92 -2.11 -0.59 1.97 -2.04 -4.89 3.94 0.23 0.25
H 1.15 1.78 -0.17 1.08 1.75 -0.13 0.39 1.86 1.13 -0.02
H 1.67 0.25 -0.81 1.60 0.21 -0.80 -1.52 0.80 0.17 0.04
H 2.01 0.19 1.43 1.99 0.22 1.46 -1.72 -1.01 1.09 0.02
H 2.40 -0.69 3.70 2.35 -0.73 3.73 -1.24 -0.39 -0.14 0.04
H -1.69 -2.03 3.83 -1.71 -2.04 3.86 -0.68 -0.46 0.76 0.02
H -2.02 -1.10 1.58 -2.09 -1.08 1.57 -3.09 -0.36 -1.00 0.11

Sum of the work: 1.84 eV. Energy above the relaxed shape: 1.84 eV